Relaxed molecules: calculated positions (pm); atoms in the order of the SMILES, hydrogens last

## CC(C)[C@@H]1C(=O)NC(=O)[C@H]1B(O)O

atom x y z
C1 129.7 165.3 -104.5
C2 137.9 14.0 -87.6
C3 235.2 -23.8 23.3
C4 0.5 -49.8 -62.8
C5 -94.1 -18.8 -177.7
O6 -75.8 -37.0 -295.3
N7 -209.7 36.7 -123.8
C8 -207.9 47.8 13.2
O9 -299.8 89.3 80.8
C10 -74.9 -3.1 62.6
B11 -95.4 -107.0 181.3
O12 -3.4 -206.0 196.1
O13 -199.5 -96.4 267.0
H14 228.3 205.7 -126.9
H15 94.7 214.3 -13.5
H16 63.3 193.3 -186.3
H17 173.6 -28.4 -181.7
H18 242.1 -131.7 35.0
H19 334.6 15.3 1.4
H20 203.8 17.9 119.2
H21 13.9 -158.1 -61.2
H22 -288.9 63.7 -179.9
H23 -25.4 83.2 108.5
H24 -23.3 -261.8 271.7
H25 -259.1 -24.9 240.8

Double bonds: C5=O6, C8=O9

## C=C[C@@H](OC/C=C\C(F)F)[Si](C)(C)C

atom x y z
C1 47.5 252.3 1.5
C2 66.8 138.3 68.2
C3 8.2 6.5 29.3
O4 104.3 -99.4 41.1
C5 209.6 -90.4 -53.9
C6 161.8 -131.2 -190.0
C7 146.5 -52.7 -296.7
C8 174.9 93.2 -300.9
F9 269.7 119.6 -395.1
F10 62.0 159.4 -340.4
Si11 -138.0 -44.7 139.8
C12 -270.1 86.3 125.9
C13 -200.6 -208.6 76.7
C14 -77.1 -60.3 315.3
H15 -9.4 254.3 -90.7
H16 86.7 346.3 37.8
H17 125.0 138.7 160.0
H18 -28.8 12.7 -74.1
H19 286.1 -160.1 -19.7
H20 252.7 9.9 -53.4
H21 133.9 -235.4 -199.1
H22 109.4 -93.2 -390.0
H23 207.3 137.0 -206.9
H24 -234.6 182.4 163.1
H25 -358.2 58.1 183.8
H26 -301.5 100.0 22.4
H27 -235.3 -200.0 -26.4
H28 -121.4 -283.3 79.5
H29 -284.0 -244.8 137.0
H30 -156.4 -96.1 381.1
H31 -42.6 35.6 354.1
H32 5.8 -130.8 320.6

Double bonds: C1=C2, C6=C7

## COC(O)(O)C[C@@H]1CO1

atom x y z
C1 -9.5 -37.9 -267.9
O2 42.2 -42.6 -135.7
C3 -53.7 -62.1 -36.9
O4 -152.1 37.3 -37.5
O5 -120.5 -182.7 -58.3
C6 22.3 -65.5 95.0
C7 103.6 58.9 115.3
C8 96.1 135.6 239.4
O9 26.7 181.1 122.6
H10 75.7 -20.2 -332.7
H11 -81.4 43.2 -278.7
H12 -56.7 -132.4 -294.3
H13 -118.0 112.9 12.0
H14 -214.4 -162.8 -53.4
H15 87.3 -152.9 94.2
H16 -50.9 -77.1 174.9
H17 192.2 68.9 54.1
H18 32.1 100.1 319.2
H19 179.1 198.3 268.9

## C=C/C=C(/C=O)N(C)C

atom x y z
C1 35.5 -270.6 -198.4
C2 -3.4 -171.2 -117.3
C3 48.1 -36.6 -127.7
C4 21.2 63.4 -40.1
C5 82.6 194.3 -70.7
O6 84.0 290.1 3.4
N7 -54.4 41.4 76.1
C8 15.3 -30.1 182.0
C9 -132.6 152.9 127.7
H10 -6.4 -369.7 -189.9
H11 110.4 -254.4 -274.7
H12 -78.1 -188.8 -41.0
H13 113.7 -14.3 -211.2
H14 130.3 198.9 -170.3
H15 87.7 33.9 233.9
H16 -57.6 -65.4 254.9
H17 67.7 -116.0 141.0
H18 -177.1 208.0 45.3
H19 -73.7 222.4 187.9
H20 -213.0 111.9 188.9

Double bonds: C1=C2, C3=C4, C5=O6

## CC1(C=O)OCCO1

atom x y z
C1 91.4 68.8 -147.1
C2 6.1 -15.6 -56.6
C3 -59.3 -134.1 -127.3
O4 -44.1 -160.5 -243.6
O5 78.7 -70.8 51.8
C6 44.8 5.0 167.4
C7 -99.2 41.3 140.1
O8 -98.7 62.5 -0.8
H9 169.2 7.8 -192.1
H10 136.4 148.9 -88.7
H11 30.3 111.8 -226.1
H12 -124.3 -194.2 -61.1
H13 107.9 93.9 174.8
H14 59.4 -58.1 254.7
H15 -131.8 133.3 187.9
H16 -166.7 -40.2 166.7

Double bond: C3=O4

## O=C(CO)[C@@H](O)[C@@H]1CO1

atom x y z
O1 228.7 84.6 -73.0
C2 110.4 58.4 -74.3
C3 8.3 152.1 -135.5
O4 -111.5 89.5 -173.6
C5 62.6 -70.7 -8.5
O6 172.6 -148.4 29.3
C7 -18.7 -38.1 115.0
C8 -138.0 -114.9 148.3
O9 -149.3 17.5 93.3
H10 53.7 195.8 -224.2
H11 -8.3 233.0 -63.6
H12 -159.3 67.1 -92.9
H13 -0.3 -124.5 -79.8
H14 250.5 -93.4 11.9
H15 37.4 9.1 194.8
H16 -169.0 -194.3 81.7
H17 -169.6 -122.8 251.4

Double bond: O1=C2

## CSc1ccc(Cc2ccccc2)s1

atom x y z
C1 182.2 246.6 -318.5
S2 303.1 257.2 -184.4
C3 205.7 202.1 -50.3
C4 143.1 278.3 44.6
C5 73.1 199.9 140.3
C6 83.3 65.3 117.6
C7 21.8 -46.0 196.9
C8 -71.7 -133.1 116.2
C9 -55.3 -271.2 112.8
C10 -142.1 -351.4 39.2
C11 -246.2 -293.7 -32.2
C12 -263.3 -155.5 -29.7
C13 -176.5 -75.9 43.8
S14 179.6 33.8 -21.3
H15 147.6 144.3 -330.6
H16 98.3 312.8 -299.1
H17 233.6 278.3 -409.0
H18 147.6 386.1 44.6
H19 17.3 240.9 223.2
H20 -32.4 -0.9 280.2
H21 100.0 -108.6 240.4
H22 25.9 -316.5 168.2
H23 -127.9 -458.5 37.3
H24 -313.6 -355.6 -89.7
H25 -344.1 -109.9 -85.2
H26 -189.1 31.6 44.5

Aromatic bonds: C3:C4, C3:S14, C4:C5, C5:C6, C6:S14, C8:C9, C8:C13, C9:C10, C10:C11, C11:C12, C12:C13

## C/N=C(/S)CSC

atom x y z
C1 -135.5 170.3 71.3
N2 -83.1 52.8 138.6
C3 25.5 0.9 99.0
S4 89.2 -142.4 181.3
C5 114.3 45.0 -15.3
S6 39.8 20.0 -178.2
C7 21.3 -159.0 -176.1
H8 -209.7 139.2 -2.2
H9 -185.1 232.5 145.4
H10 -60.2 230.1 19.6
H11 -11.3 -149.2 269.4
H12 210.0 -6.8 -11.0
H13 134.0 152.0 -8.1
H14 -47.3 -190.6 -97.9
H15 117.6 -207.9 -162.8
H16 -19.7 -186.7 -273.0

Double bond: N2=C3